# Isomers (computed, gas phase, 298.15 K)

## C11H15NO3 (±1 kJ/mol)

isomer,relative enthalpy (kJ/mol)
NC(=O)C[C@@H](O)[C@@H](O)Cc1ccccc1,0.0
NC(=O)C[C@@H](O)[C@H](O)Cc1ccccc1,3.9

## C8H15NOS (±0.9 kJ/mol)

isomer,relative enthalpy (kJ/mol)
C=C[C@@H](CN)S/C=C/COC,0.0
C=C[C@@H](CN)S/C=C\COC,1.1

## C8H18N2OS (±2 kJ/mol)

isomer,relative enthalpy (kJ/mol)
CSCNC(=O)NCC(C)(C)C,0.0
CSCNC(=O)[C@@H](N)C(C)(C)C,25.9
CN(C)[C@@H]1C[C@@H](CCO)SCN1,158.6
CO[C@@H](N)N(CSC)C1CCC1,228.8